# Conformers (calculated, gas phase, atoms numbered as in the SMILES, hydrogens last, machine-learned potential, ±0.1 kcal/mol)

## CC(=O)[C@@H]1C[C@@H](F)CC[C@@H]1C(F)(F)F

conformer	shape	energy above the lowest (kcal/mol)
1	C1-C2-C4-C5 -124°; C9-C10-C11-F12 60°; C2 on C4 axial; F7 on C6 equatorial; C11 on C10 equatorial	0.00
2	C1-C2-C4-C5 -168°; C9-C10-C11-F12 -66°; C2 on C4 equatorial; F7 on C6 axial; C11 on C10 axial	0.71
3	C1-C2-C4-C5 14°; C9-C10-C11-F12 -63°; C2 on C4 equatorial; F7 on C6 axial; C11 on C10 axial	1.67
4	C1-C2-C4-C5 -129°; C9-C10-C11-F12 178°	3.93
5	C1-C2-C4-C5 56°; C9-C10-C11-F12 178°; C2 on C4 axial; F7 on C6 equatorial; C11 on C10 equatorial	4.92

## CC(=O)[C@@H]1C[C@@H](F)CC[C@H]1C(F)(F)F

conformer	shape	energy above the lowest (kcal/mol)
1	C1-C2-C4-C5 -113°; C9-C10-C11-F12 180°; C2 on C4 equatorial; F7 on C6 axial; C11 on C10 equatorial	0.00
2	C1-C2-C4-C5 68°; C9-C10-C11-F12 -57°; C2 on C4 equatorial; F7 on C6 axial; C11 on C10 equatorial	2.72
3	C1-C2-C4-C5 -98°; C9-C10-C11-F12 175°	3.94
4	C1-C2-C4-C5 -76°; C9-C10-C11-F12 -174°	4.56
5	C1-C2-C4-C5 -91°; C9-C10-C11-F12 176°	4.84